Reaction thermochemistry, computed (gas phase, 298.15 K, ±3 kJ/mol)

reaction                                                                           ΔH (kJ/mol)  ΔG (kJ/mol)
CSC1CCCC(OS(=O)(=O)O)C1 + O = CSC1CCCC(O)C1 + O=S(=O)(O)O                          25.3         21.8
CSC1CCCC(OS(=O)(=O)O)C1 + ClCl = CSC1CCCC(OS(=O)(=O)O)C1Cl + Cl                    -118.0       -114.1
CSC1CCCC(OS(=O)(=O)O)C1 + ClCl = CSC1CC(OS(=O)(=O)O)CCC1Cl + Cl                    -126.2       -122.3
ClC1CCCC(C2CC2)C1 + [H][H] = CC(C)C1CCCC(Cl)C1                                     -149.0       -115.5
ClC1CCCC(C2CC2)C1 + ClCl = ClC1(Cl)CCCC(C2CC2)C1 + Cl                              -123.0       -119.0
ClC1CCCC(C2CC2)C1 + O = OC1CCCC(C2CC2)C1 + Cl                                      25.0         27.1
ClC1CCCC(C2CC2)C1 = C1=CCC(C2CC2)CC1 + Cl                                          69.3         23.3
ClC1CCCC(C2CC2)C1 = C1=CC(C2CC2)CCC1 + Cl                                          71.3         25.3
ClC1CCCC(C2CC2)C1 + ClCl = ClC1CCCC(C2CC2Cl)C1 + Cl                                -118.4       -115.9
ClC1CCCC(C2CC2)C1 + [H][H] = CCCC1CCCC(Cl)C1                                       -147.6       -115.9
FC(F)(F)C1CCCC(S)C1 + ClCl = FC(F)(F)C1CCCC(S)C1Cl + Cl                            -115.3       -110.6
FC(F)(F)C1CCCC(S)C1 + ClCl = FC(F)(F)C1CC(S)CCC1Cl + Cl                            -117.3       -113.5
FC(F)(F)C1CCCC(S)C1 + C = CC1CCCC(S)C1 + FC(F)F                                    38.3         30.9
FC1CCCC(C(F)(F)F)C1 + ClCl = FC1CC(C(F)(F)F)CCC1Cl + Cl                            -127.8       -124.7
FC1CCCC(C(F)(F)F)C1 + ClCl = FC1(Cl)CCCC(C(F)(F)F)C1 + Cl                          -138.0       -134.4
FC1CCCC(C(F)(F)F)C1 + C = CC1CCCC(F)C1 + FC(F)F                                    37.3         30.0
FC1CCCC(S)C1 + ClCl = FC1CCC(Cl)C(S)C1 + Cl                                        -127.2       -122.6
FC1CCCC(S)C1 + ClCl = FC1CC(S)CC(Cl)C1 + Cl                                        -129.7       -127.6
N#CC1CCCC(C#N)C1 + O = N#CC1CCCC(C(N)=O)C1                                         -76.4        -30.4
N#CC1CCCC(C#N)C1 + ClCl = N#CC1CCCC(C#N)C1Cl + Cl                                  -114.8       -111.5
N#CC1CCCC(C#N)C1 + ClCl = N#CC1CCC(Cl)C(C#N)C1 + Cl                                -122.6       -119.8
N#CC1CCCC(C#N)C1 + C = C#N + CC1CCCC(C#N)C1                                        33.5         32.5
N#CC1CCCC(C(=O)OO)C1 + C = CC1CCCC(C#N)C1 + O=COO                                  38.5         30.4
N#CC1CCCC(C(=O)OO)C1 + O = NC(=O)C1CCCC(C(=O)OO)C1                                 -70.5        -24.4
N#CC1CCCC(C(=O)OO)C1 + ClCl = N#CC1CCC(Cl)C(C(=O)OO)C1 + Cl                        -125.8       -122.4
N#CC1CCCC(C(=O)OO)C1 + CSC = N#CC1CCCC(C(=O)O)C1 + CS(C)=O                         -200.3       -200.2
N#CC1CCCC(C(=O)OO)C1 + [H][H] = N#CC1CCCC(C(=O)O)C1 + O                            -327.9       -338.6
N#CC1CCCC(C(=O)OO)C1 + ClCl = N#CC1CC(Cl)CC(C(=O)OO)C1 + Cl                        -126.1       -123.6
N#CC1CCCC(C(=O)OO)C1 + C = C#N + CC1CCCC(C(=O)OO)C1                                34.8         33.3
N#CC1CCCC(C(F)(F)F)C1 + ClCl = N#CC1CCCC(C(F)(F)F)C1Cl + Cl                        -110.5       -106.7
N#CC1CCCC(C(F)(F)F)C1 + O = NC(=O)C1CCCC(C(F)(F)F)C1                               -71.0        -26.3
N#CC1CCCC(C(F)(F)F)C1 + ClCl = N#CC1(Cl)CCCC(C(F)(F)F)C1 + Cl                      -111.4       -108.4
N#CC1CCCC(C(F)(F)F)C1 + C = CC1CCCC(C#N)C1 + FC(F)F                                36.1         28.7
N#CC1CCCC(C(F)(F)F)C1 + C = C#N + CC1CCCC(C(F)(F)F)C1                              35.4         33.8
N#CC1CCCC(C=O)C1 + ClCl = N#CC1(Cl)CCCC(C=O)C1 + Cl                                -112.6       -109.6
N#CC1CCCC(C=O)C1 + ClCl = N#CC1CC(C=O)CCC1Cl + Cl                                  -123.9       -120.9
N#CC1CCCC(C=O)C1 + CO = COC(O)C1CCCC(C#N)C1                                        -51.3        2.4
N#CC1CCCC(C=O)C1 + C#N = N#CC1CCCC(C(O)C#N)C1                                      -57.0        -10.1
N#CC1CCCC(C=O)C1 + [H][H] = N#CC1CCCC(CO)C1                                        -72.1        -35.3
N#CC1CCCC(C=O)C1 + O = N#CC1CCCC(C(O)O)C1                                          -30.0        17.8
N#CC1CCCC(C=O)C1 + O = NC(=O)C1CCCC(C=O)C1                                         -71.8        -24.7
N#CC1CCCC(C=O)C1 + C = C=O + CC1CCCC(C#N)C1                                        40.8         36.7
N#CC1CCCC(Cc2ccccc2)C1 + ClCl = N#CC1CCCC(Cc2ccccc2Cl)C1 + Cl                      -126.4       -122.9
N#CC1CCCC(Cc2ccccc2)C1 + ClCl = N#CC1CCCC(Cc2ccc(Cl)cc2)C1 + Cl                    -123.0       -119.9
N#CC1CCCC(Cc2ccccc2)C1 + ClCl = N#CC1CCCC(Cl)(Cc2ccccc2)C1 + Cl                    -135.9       -131.3
N#CC1CCCC(Cc2ccccc2)C1 + C = C#N + CC1CCCC(Cc2ccccc2)C1                            40.7         38.7
N#CC1CCCC(Cc2ccccc2)C1 + ClCl = N#CC1CC(Cl)CC(Cc2ccccc2)C1 + Cl                    -128.4       -126.2
N#CC1CCCC(Cc2ccccc2)C1 + O[N+](=O)[O-] = N#CC1CCCC(Cc2ccc([N+](=O)[O-])cc2)C1 + O  -128.9       -121.7
N#CC1CCCC(Cc2ccccc2)C1 + C = CC1CCCC(C#N)C1 + Cc1ccccc1                            13.4         0.3
N#CC1CCCC(Cc2ccccc2)C1 + O[N+](=O)[O-] = N#CC1CCCC(Cc2cccc([N+](=O)[O-])c2)C1 + O  -129.4       -121.6
N#CC1CCCC(Cl)C1 + O = NC(=O)C1CCCC(Cl)C1                                           -73.3        -27.8
N#CC1CCCC(Cl)C1 + ClCl = N#CC1CC(Cl)CCC1Cl + Cl                                    -121.5       -119.3
N#CC1CCCC(Cl)C1 = N#CC1CC=CCC1 + Cl                                                66.0         19.2
N#CC1CCCC(Cl)C1 = N#CC1C=CCCC1 + Cl                                                71.0         24.3
N#CC1CCCC(Cl)C1 + C = C#N + CC1CCCC(Cl)C1                                          35.9         34.0
N#CC1CCCC(Cl)C1 + ClCl = N#CC1(Cl)CCCC(Cl)C1 + Cl                                  -110.8       -108.2
N#CC1CCCC(Cl)C1 + O = N#CC1CCCC(O)C1 + Cl                                          21.5         23.1
N#CC1CCCC(F)C1 + O = NC(=O)C1CCCC(F)C1                                             -72.8        -27.5
N#CC1CCCC(F)C1 + C = C#N + CC1CCCC(F)C1                                            37.9         36.6
N#CC1CCCC(F)C1 + ClCl = N#CC1CC(F)CCC1Cl + Cl                                      -123.6       -120.4
N#CC1CCCC(F)C1 + ClCl = N#CC1CC(F)CC(Cl)C1 + Cl                                    -121.9       -119.6